**Conformers of CC(=O)OB(O[Si](C)(C)CC(=O)O)[C@H]1CC[C@H]2CCC[C@H]21, calculated (gas phase, atoms numbered as in the SMILES, hydrogens last, from a machine-learned potential, ±0.1 kcal/mol)**

| conformer | shape | energy above the lowest (kcal/mol) |
| --- | --- | --- |
| 1 | C1-C2-O4-B5 158°; C2-O4-B5-O6 168°; O4-B5-O6-Si7 0°; B5-O6-Si7-C8 -62°; O6-Si7-C10-C11 -176° | 0.00 |
| 2 | C1-C2-O4-B5 -159°; C2-O4-B5-O6 33°; O4-B5-O6-Si7 -10°; B5-O6-Si7-C8 40°; O6-Si7-C10-C11 -163° | 1.26 |
| 3 | C1-C2-O4-B5 153°; C2-O4-B5-O6 165°; O4-B5-O6-Si7 3°; B5-O6-Si7-C8 -180°; O6-Si7-C10-C11 171° | 1.41 |
| 4 | C1-C2-O4-B5 -156°; C2-O4-B5-O6 -148°; O4-B5-O6-Si7 1°; B5-O6-Si7-C8 59°; O6-Si7-C10-C11 -178° | 2.43 |
| 5 | C1-C2-O4-B5 -154°; C2-O4-B5-O6 -151°; O4-B5-O6-Si7 -1°; B5-O6-Si7-C8 119°; O6-Si7-C10-C11 -172° | 2.99 |